Calculated isomers of C7H13NO (isolated molecules, 298.15 K, from a machine-learned potential, ±0.018 eV)

isomer,ΔH relative to the lowest isomer listed (eV)
C1C[C@H]2COCC[C@H]2N1,0.000
C=C[C@H](CC)OC(C)=N,0.155
CC#C[C@H](O)CN(C)C,1.692